**Geometry of OCc1cccc(CBr)c1, C8H9BrO, calculated (isolated molecules, Å, at the energy minimum)**

19
OCc1cccc(CBr)c1
O -1.2244 2.8675 -0.4131
C -0.4760 2.3887 0.6921
C 0.0807 1.0069 0.4712
C 1.3936 0.7034 0.8181
C 1.8949 -0.5818 0.6287
C 1.0870 -1.5678 0.0822
C -0.2296 -1.2755 -0.2774
C -1.0985 -2.3308 -0.8686
Br -0.8987 -2.4028 -2.8192
C -0.7231 0.0099 -0.0795
H -0.6568 2.8438 -1.1864
H 0.3377 3.0733 0.9452
H -1.1746 2.3842 1.5277
H 2.0268 1.4736 1.2394
H 2.9150 -0.8097 0.9035
H 1.4752 -2.5656 -0.0755
H -2.1526 -2.1408 -0.7005
H -0.8361 -3.3247 -0.5238
H -1.7404 0.2482 -0.3640

Rotational constants (GHz): 1.596, 0.466, 0.387